Effects of one substituent (calculated, isolated molecules, 298.15 K, from a machine-learned potential, ±0.02 eV)

Bond dissociation enthalpy:

substituent	molecule	product	bond dissociation enthalpy (eV)
4-aminophenyl	CC(=O)C#CCc1ccc(N)cc1	CC(=O)C#C[CH]c1ccc(N)cc1 + [H]	3.291
amino	CC(=O)C#CCN	CC(=O)C#C[CH]N + [H]	3.377
ethyl	CCCC#CC(C)=O	CC[CH]C#CC(C)=O + [H]	3.793
propargyl	C#CCCC#CC(C)=O	C#CC[CH]C#CC(C)=O + [H]	3.843
difluoromethyl	CC(=O)C#CCC(F)F	CC(=O)C#C[CH]C(F)F + [H]	3.902

substituent	molecule	product	bond dissociation enthalpy (eV)
acetamido	CC(=O)Nc1ccc(S)[nH]1	CC(=O)NC1=CC=C(S)[N]1 + [H]	3.469
isopropyl	CC(C)c1ccc(S)[nH]1	CC(C)C1=CC=C(S)[N]1 + [H]	3.676
hydroxymethyl	OCc1ccc(S)[nH]1	OCC1=CC=C(S)[N]1 + [H]	3.753
methylsulfinyl	CS(=O)c1ccc(S)[nH]1	CS(=O)C1=CC=C(S)[N]1 + [H]	3.771
carbamoyl	NC(=O)c1ccc(S)[nH]1	NC(=O)C1=CC=C(S)[N]1 + [H]	3.773

Proton affinity:

substituent	molecule	product	proton affinity (eV)
formyl	CSCOC(=O)c1cccc(C=O)c1	CSCOC(=[OH+])c1cccc(C=O)c1	8.813
methoxycarbonyl	COC(=O)c1cccc(C(=O)OCSC)c1	COC(=O)c1cccc(C(=[OH+])OCSC)c1	8.847
carbamoyl	CSCOC(=O)c1cccc(C(N)=O)c1	CSCOC(=[OH+])c1cccc(C(N)=O)c1	8.928
hydroxymethyl	CSCOC(=O)c1cccc(CO)c1	CSCOC(=[OH+])c1cccc(CO)c1	9.041
amino	CSCOC(=O)c1cccc(N)c1	CSCOC(=[OH+])c1cccc(N)c1	9.098